Deprotonation enthalpies (computed, gas phase, 298.15 K, machine-learned potential, ±0.5 kcal/mol)

**OCc1cc(Cc2ccccc2)n[nH]1**

ion formed: atom, deprotonation enthalpy (kcal/mol)
OCc1cc(Cc2ccccc2)n[n-]1: N, 343.4
[O-]Cc1cc(Cc2ccccc2)n[nH]1: O, 358.5

**OCc1cc(Cl)[nH]n1**

OCc1cc(Cl)[n-]n1: N, 336.5
[O-]Cc1cc(Cl)[nH]n1: O, 370.5

**OCc1cc(F)[nH]n1**

OCc1cc(F)[n-]n1: N, 337.2
[O-]Cc1cc(F)[nH]n1: O, 371.6

**OCc1cc(S)[nH]n1**

OCc1cc([S-])[nH]n1: S, 327.2
OCc1cc(S)[n-]n1: N, 340.2
[O-]Cc1cc(S)[nH]n1: O, 371.5

**Oc1cc(-c2ccccc2)[nH]n1**

Oc1cc(-c2ccccc2)[n-]n1: N, 344.6
[O-]c1cc(-c2ccccc2)[nH]n1: O, 351.7

**Oc1cc(C(F)(F)F)n[nH]1**

[O-]c1cc(C(F)(F)F)n[nH]1: O, 328.3
Oc1cc(C(F)(F)F)n[n-]1: N, 334.7